**Calculated conformers (gas phase, atoms numbered as in the SMILES, hydrogens last, ±0.1 kcal/mol)**

C[C@H](O)/C=C\C(=O)c1ccc(Cl)cc1

{"conformer": "1", "shape": "C1-C2-O3-H19 170°; C1-C2-C4-C5 -163°; C4-C5-C6-O7 -28°; C5-C6-C8-C9 -16°; hydrogen bond O3-H···O7 2.02 Å", "energy_above_the_lowest_kcal_per_mol": 0.00}
{"conformer": "2", "shape": "C1-C2-O3-H19 -64°; C1-C2-C4-C5 97°; C4-C5-C6-O7 -23°; C5-C6-C8-C9 -20°; hydrogen bond O3-H···O7 1.84 Å", "energy_above_the_lowest_kcal_per_mol": 1.42}
{"conformer": "3", "shape": "C1-C2-O3-H19 172°; C1-C2-C4-C5 -99°; C4-C5-C6-O7 25°; C5-C6-C8-C9 -163°", "energy_above_the_lowest_kcal_per_mol": 1.71}

C[C@H](O)/C=C/C(=O)c1ccco1

{"conformer": "1", "shape": "C1-C2-O3-H17 177°; C1-C2-C4-C5 111°; C4-C5-C6-O7 -2°; C5-C6-C8-C9 -179°", "energy_above_the_lowest_kcal_per_mol": 0.00}
{"conformer": "2", "shape": "C1-C2-O3-H17 56°; C1-C2-C4-C5 120°; C4-C5-C6-O7 -1°; C5-C6-C8-C9 179°", "energy_above_the_lowest_kcal_per_mol": 0.46}
{"conformer": "3", "shape": "C1-C2-O3-H17 56°; C1-C2-C4-C5 121°; C4-C5-C6-O7 -1°; C5-C6-C8-C9 0°", "energy_above_the_lowest_kcal_per_mol": 1.24}
{"conformer": "4", "shape": "C1-C2-O3-H17 -68°; C1-C2-C4-C5 -2°; C4-C5-C6-O7 2°; C5-C6-C8-C9 -180°", "energy_above_the_lowest_kcal_per_mol": 1.30}
{"conformer": "5", "shape": "C1-C2-O3-H17 -53°; C1-C2-C4-C5 129°; C4-C5-C6-O7 6°; C5-C6-C8-C9 3°", "energy_above_the_lowest_kcal_per_mol": 1.40}

CCC(=O)/C=C\[C@H](O)C(N)=O

{"conformer": "1", "shape": "C1-C2-C3-O4 2°; C2-C3-C5-C6 154°; C5-C6-C7-O8 -144°; C6-C7-O8-H20 -113°; C6-C7-C9-N10 -71°; hydrogen bond O8-H···O11 1.94 Å; hydrogen bond N10-H···O4 1.95 Å", "energy_above_the_lowest_kcal_per_mol": 0.00}
{"conformer": "2", "shape": "C1-C2-C3-O4 56°; C2-C3-C5-C6 152°; C5-C6-C7-O8 -143°; C6-C7-O8-H20 -114°; C6-C7-C9-N10 -70°; hydrogen bond O8-H···O11 1.94 Å; hydrogen bond N10-H···O4 1.94 Å", "energy_above_the_lowest_kcal_per_mol": 1.40}
{"conformer": "3", "shape": "C1-C2-C3-O4 -64°; C2-C3-C5-C6 155°; C5-C6-C7-O8 -144°; C6-C7-O8-H20 -112°; C6-C7-C9-N10 -72°; hydrogen bond O8-H···O11 1.94 Å; hydrogen bond N10-H···O4 1.94 Å", "energy_above_the_lowest_kcal_per_mol": 1.44}
{"conformer": "4", "shape": "C1-C2-C3-O4 -4°; C2-C3-C5-C6 -166°; C5-C6-C7-O8 -61°; C6-C7-O8-H20 70°; C6-C7-C9-N10 140°; hydrogen bond O8-H···O4 1.84 Å", "energy_above_the_lowest_kcal_per_mol": 2.10}

CCC(=O)/C=C/[C@H](O)C=O

{"conformer": "1", "shape": "C1-C2-C3-O4 0°; C2-C3-C5-C6 180°; C5-C6-C7-O8 3°; C6-C7-O8-H19 -126°; C6-C7-C9-O10 126°; hydrogen bond O8-H···O10 2.04 Å", "energy_above_the_lowest_kcal_per_mol": 0.00}
{"conformer": "2", "shape": "C1-C2-C3-O4 1°; C2-C3-C5-C6 -2°; C5-C6-C7-O8 -137°; C6-C7-O8-H19 -124°; C6-C7-C9-O10 122°; hydrogen bond O8-H···O10 2.04 Å", "energy_above_the_lowest_kcal_per_mol": 0.81}
{"conformer": "3", "shape": "C1-C2-C3-O4 2°; C2-C3-C5-C6 -176°; C5-C6-C7-O8 -135°; C6-C7-O8-H19 -123°; C6-C7-C9-O10 123°; hydrogen bond O8-H···O10 2.04 Å", "energy_above_the_lowest_kcal_per_mol": 1.29}
{"conformer": "4", "shape": "C1-C2-C3-O4 -93°; C2-C3-C5-C6 1°; C5-C6-C7-O8 -139°; C6-C7-O8-H19 -123°; C6-C7-C9-O10 122°; hydrogen bond O8-H···O10 2.04 Å", "energy_above_the_lowest_kcal_per_mol": 1.85}
{"conformer": "5", "shape": "C1-C2-C3-O4 -94°; C2-C3-C5-C6 3°; C5-C6-C7-O8 4°; C6-C7-O8-H19 -123°; C6-C7-C9-O10 125°; hydrogen bond O8-H···O10 2.04 Å", "energy_above_the_lowest_kcal_per_mol": 2.14}